**Electron affinities of radicals (calculated, isolated molecules, 298.15 K, from a machine-learned potential, ±0.02 eV)**

| radical | anion | electron affinity (eV) |
| --- | --- | --- |
| C=Cc1ncnnc1C[NH] | C=Cc1ncnnc1C[NH-] | 1.732 |